Torsional profiles, calculated (gas phase, the rest relaxed at each angle, atoms numbered as in the SMILES, hydrogens last, ±0.4 kJ/mol)

C=CC(=C)C(F)F

| C1-C2-C3-C4 angle (degrees) | torsional energy (kJ/mol) |
| --- | --- |
| -165 | 1.1 |
| -150 | 5.1 |
| -135 | 11.1 |
| -120 | 16.7 |
| -105 | 19.4 |
| -90 | 17.8 |
| -75 | 14.2 |
| -60 | 10.4 |
| -45 | 7.8 |
| -30 | 7.6 |
| -15 | 9.1 |
| 0 | 10.3 |
| 15 | 9.1 |
| 30 | 7.6 |
| 45 | 7.8 |
| 60 | 10.4 |
| 75 | 14.2 |
| 90 | 17.8 |
| 105 | 19.4 |
| 120 | 16.7 |
| 135 | 11.1 |
| 150 | 5.1 |
| 165 | 1.1 |
| 180 | 0.0 |

CC[C@@H](C)C(C)=O

| C2-C3-C5-C6 angle (degrees) | torsional energy (kJ/mol) |
| --- | --- |
| -165 | 7.1 |
| -150 | 11.8 |
| -135 | 14.6 |
| -120 | 13.0 |
| -105 | 8.7 |
| -90 | 5.1 |
| -75 | 3.6 |
| -60 | 3.4 |
| -45 | 3.5 |
| -30 | 6.1 |
| -15 | 10.6 |
| 0 | 15.1 |
| 15 | 16.0 |
| 30 | 14.6 |
| 45 | 12.0 |
| 60 | 10.8 |
| 75 | 9.7 |
| 90 | 5.5 |
| 105 | 2.0 |
| 120 | 1.0 |
| 135 | 0.4 |
| 150 | 0.0 |
| 165 | 1.9 |
| 180 | 3.3 |

Clc1ccc(/C=C/c2ccccc2)cc1

| C4-C5-C6-C7 angle (degrees) | torsional energy (kJ/mol) |
| --- | --- |
| -165 | 0.0 |
| -150 | 1.1 |
| -135 | 4.2 |
| -120 | 9.3 |
| -105 | 14.5 |
| -90 | 16.8 |
| -75 | 14.5 |
| -60 | 9.5 |
| -45 | 4.3 |
| -30 | 1.1 |
| -15 | 0.0 |
| 0 | 0.0 |
| 15 | 0.0 |
| 30 | 1.1 |
| 45 | 4.3 |
| 60 | 9.5 |
| 75 | 14.5 |
| 90 | 16.8 |
| 105 | 14.5 |
| 120 | 9.3 |
| 135 | 4.2 |
| 150 | 1.1 |
| 165 | 0.0 |
| 180 | 0.1 |